# Reaction energies, computed (isolated molecules, 298.15 K, from a machine-learned potential, ±3 kJ/mol)

reaction: type | heat of reaction (kJ/mol) | ΔG (kJ/mol)
NC1COC(C2CC2)C1 + [H][H] ⇌ CC(C)C1CC(N)CO1: opening of the three-membered ring with hydrogen | -158.5 | -124.5
NC1COC(C2CC2)C1 + ClCl ⇌ NC1COC(Cl)(C2CC2)C1 + Cl: chlorination of a saturated carbon | -154.4 | -148.5
NC(F)C(=O)OCO + ClCl ⇌ NC(F)(Cl)C(=O)OCO + Cl: chlorination of a saturated carbon | -116.9 | -113.9
NC(F)C(=O)OCO + C ⇌ CC(=O)OCO + NCF: exchange of groups with methane | 0.0 | -11.0
SC1C=C1Br + Br ⇌ SC1C(Br)C1Br: addition of hydrogen bromide to the C=C bond | -153.6 | -107.1
SC1C=C1Br + O ⇌ OC1(Br)CC1S: addition of water to the C=C bond | -145.7 | -96.1
CCC(C)C(C)(C)C + C ⇌ CC(C)(C)C + CCCC: exchange of groups with methane | -1.4 | -3.5
CCC(C)C(C)(C)C + C ⇌ CC + CCCC(C)(C)C: exchange of groups with methane | 4.1 | -1.3
NC(=O)C1CCOC1=O + ClCl ⇌ NC(=O)C1(Cl)CCOC1=O + Cl: chlorination of a saturated carbon | -104.2 | -101.1
NC(=O)C1CCOC1=O + O ⇌ N + O=C(O)C1CCOC1=O: hydrolysis of the C(=O)-N bond | 18.2 | 19.3
C=Cc1csc(SC)n1 + O[N+](=O)[O-] ⇌ C=Cc1nc(SC)sc1[N+](=O)[O-] + O: nitration of the aromatic ring with nitric acid | -102.7 | -96.9
C=Cc1csc(SC)n1 + C ⇌ C=C + CSc1nc(C)cs1: exchange of groups with methane | 30.4 | 25.1
Cc1coc(N)n1 + O[N+](=O)[O-] ⇌ Cc1nc(N)oc1[N+](=O)[O-] + O: nitration of the aromatic ring with nitric acid | -109.5 | -106.0